Tautomeric equilibria (computed, gas phase, 298.15 K, from a machine-learned potential, ±0.02 eV)

| tautomer A | tautomer B | ΔH (A to B) (eV) | ΔG (A to B) (eV) | B at equilibrium (%) |
| --- | --- | --- | --- | --- |
| CC(=O)Nc1cnsc1 | C=C(O)Nc1cnsc1 | 1.092 | 1.107 | <1 |
| CC(=O)Nc1cnsc1 | CC(O)=Nc1cnsc1 | 0.493 | 0.518 | <1 |
| CS(=O)(=O)CC=CC(=O)CC1CC1 | CS(=O)(=O)CC=CC(O)=CC1CC1 | 0.262 | 0.260 | <1 |
| COCOC(=O)C(N)C#N | COCOC(O)=C(N)C#N | 0.524 | 0.543 | <1 |
| COCOC(=O)C(N)C#N | COCOC(O)C(=N)C#N | 0.756 | 0.766 | <1 |
| C=C(C)CC(=O)C=C(O)c1cccs1 | CC(C)=CC(=O)CC(=O)c1cccs1 | -0.027 | -0.075 | 95 |
| C=C(C)CC(=O)C=C(O)c1cccs1 | C=C(C)C=C(O)C=C(O)c1cccs1 | 0.582 | 0.581 | <1 |
| C=C(C)CC(=O)C=C(O)c1cccs1 | C=C(C)CC(=O)CC(=O)c1cccs1 | 0.115 | 0.093 | 3 |
| C=C(C)CC(=O)C=C(O)c1cccs1 | CC(C)=CC(=O)C=C(O)c1cccs1 | -0.125 | -0.143 | >99 |
| SCC=Cc1cccc(S)c1 | S=C1C=CC=C(C=CCS)C1 | 0.932 | 0.943 | <1 |